Enthalpies of homolysis, computed (gas phase, 298.15 K, ±2 kJ/mol)

CS(=O)(=O)c1nc(Cc2ccccc2)co1:

bond: radicals formed; enthalpy of homolysis (kJ/mol)
- C-S: methyl radical, [CH3] + O=[S](=O)c1nc(Cc2ccccc2)co1; 311
- C-S: C[S](=O)=O + [c]1nc(Cc2ccccc2)co1; 334
- C-C: CS(=O)(=O)c1n[c]co1 + benzyl radical, [CH2]c1ccccc1; 416
- C-C: [CH2]c1coc(S(C)(=O)=O)n1 + phenyl radical, [c]1ccccc1; 385
- C-H: [CH2]S(=O)(=O)c1nc(Cc2ccccc2)co1 + hydrogen atom, [H]; 440
- C-H: CS(=O)(=O)c1nc([CH]c2ccccc2)co1 + hydrogen atom, [H]; 342
- C-H: CS(=O)(=O)c1nc(Cc2[c]cccc2)co1 + hydrogen atom, [H]; 471
- C-H: CS(=O)(=O)c1nc(Cc2c[c]ccc2)co1 + hydrogen atom, [H]; 471
- C-H: CS(=O)(=O)c1nc(Cc2cc[c]cc2)co1 + hydrogen atom, [H]; 473
- C-H: CS(=O)(=O)c1nc(Cc2ccccc2)[c]o1 + hydrogen atom, [H]; 509

CS(=O)(=O)c1nc(N)co1:

- C-S: methyl radical, [CH3] + Nc1coc([S](=O)=O)n1; 309
- C-S: C[S](=O)=O + Nc1co[c]n1; 338
- C-N: CS(=O)(=O)c1n[c]co1 + amino radical, [NH2]; 465
- C-H: [CH2]S(=O)(=O)c1nc(N)co1 + hydrogen atom, [H]; 440
- N-H: CS(=O)(=O)c1nc([NH])co1 + hydrogen atom, [H]; 372
- C-H: CS(=O)(=O)c1nc(N)[c]o1 + hydrogen atom, [H]; 497

CSc1coc(Br)n1:

- C-S: methyl radical, [CH3] + [S]c1coc(Br)n1; 277
- C-S: C[S] + Brc1n[c]co1; 385
- C-Br: CSc1co[c]n1 + bromine atom, [Br]; 346
- C-H: [CH2]Sc1coc(Br)n1 + hydrogen atom, [H]; 397
- C-H: CSc1[c]oc(Br)n1 + hydrogen atom, [H]; 510

CSc1coc(C(C)C)n1:

- C-S: methyl radical, [CH3] + CC(C)c1nc([S])co1; 275
- C-S: C[S] + CC(C)c1n[c]co1; 387
- C-C: CSc1co[c]n1 + isopropyl radical, C[CH]C; 464
- C-C: C[CH]c1nc(SC)co1 + methyl radical, [CH3]; 320
- C-H: [CH2]Sc1coc(C(C)C)n1 + hydrogen atom, [H]; 399
- C-H: CSc1[c]oc(C(C)C)n1 + hydrogen atom, [H]; 510
- C-H: CSc1coc([C](C)C)n1 + hydrogen atom, [H]; 353
- C-H: [CH2]C(C)c1nc(SC)co1 + hydrogen atom, [H]; 429